**Conformers, calculated (gas phase, atoms numbered as in the SMILES, hydrogens last, ±0.4 kJ/mol)**

C=CO[C@H](/C=C\Cl)COC:

conformer: shape | relative energy (kJ/mol)
1: C1-C2-O3-C4 -1°; C2-O3-C4-C5 -158°; O3-C4-C5-C6 143°; O3-C4-C8-O9 69°; C4-C8-O9-C10 -176° | 0.00
2: C1-C2-O3-C4 175°; C2-O3-C4-C5 -69°; O3-C4-C5-C6 124°; O3-C4-C8-O9 72°; C4-C8-O9-C10 -177° | 1.71
3: C1-C2-O3-C4 0°; C2-O3-C4-C5 -156°; O3-C4-C5-C6 139°; O3-C4-C8-O9 -176°; C4-C8-O9-C10 79° | 2.22
4: C1-C2-O3-C4 -159°; C2-O3-C4-C5 -163°; O3-C4-C5-C6 147°; O3-C4-C8-O9 66°; C4-C8-O9-C10 -178° | 4.55
5: C1-C2-O3-C4 -164°; C2-O3-C4-C5 -159°; O3-C4-C5-C6 133°; O3-C4-C8-O9 -176°; C4-C8-O9-C10 -178° | 5.80

O=C(CO[C@]1(F)CCS[C@@H](S(=O)(=O)[C@H](Cl)Br)C1)Nc1ncsn1:

1: O1-C2-C3-O4 -37°; C2-C3-O4-C5 -89°; C3-O4-C5-F6 -58°; S9-C10-S11-O12 149°; C10-S11-C14-Cl15 180°; O4 on C5 axial; F6 on C5 equatorial; S11 on C10 equatorial | 0.00
2: O1-C2-C3-O4 -5°; C2-C3-O4-C5 99°; C3-O4-C5-F6 60°; S9-C10-S11-O12 47°; C10-S11-C14-Cl15 -58°; O4 on C5 equatorial; F6 on C5 axial; S11 on C10 axial | 6.38
3: O1-C2-C3-O4 176°; C2-C3-O4-C5 -133°; C3-O4-C5-F6 -60°; S9-C10-S11-O12 174°; C10-S11-C14-Cl15 -62°; O4 on C5 axial; F6 on C5 equatorial; S11 on C10 equatorial | 7.40
4: O1-C2-C3-O4 -163°; C2-C3-O4-C5 98°; C3-O4-C5-F6 -170°; S9-C10-S11-O12 -178°; C10-S11-C14-Cl15 -58°; O4 on C5 equatorial; F6 on C5 axial; S11 on C10 axial | 21.60
5: O1-C2-C3-O4 7°; C2-C3-O4-C5 -156°; C3-O4-C5-F6 -168°; S9-C10-S11-O12 47°; C10-S11-C14-Cl15 -57°; O4 on C5 equatorial; F6 on C5 axial; S11 on C10 axial | 31.22

C[S@](=O)CSC(=O)Cc1ccco1:

1: C1-S2-C4-S5 -70°; S2-C4-S5-C6 -82°; C4-S5-C6-O7 -5°; S5-C6-C8-C9 -70°; C6-C8-C9-C10 -81° | 0.00
2: C1-S2-C4-S5 -71°; S2-C4-S5-C6 -83°; C4-S5-C6-O7 -2°; S5-C6-C8-C9 103°; C6-C8-C9-C10 97° | 1.50
3: C1-S2-C4-S5 -172°; S2-C4-S5-C6 86°; C4-S5-C6-O7 1°; S5-C6-C8-C9 -124°; C6-C8-C9-C10 -106° | 2.92
4: C1-S2-C4-S5 -169°; S2-C4-S5-C6 82°; C4-S5-C6-O7 0°; S5-C6-C8-C9 -105°; C6-C8-C9-C10 -100° | 3.11
5: C1-S2-C4-S5 -171°; S2-C4-S5-C6 83°; C4-S5-C6-O7 2°; S5-C6-C8-C9 77°; C6-C8-C9-C10 86° | 3.22